**Computed conformers (isolated molecules, atoms numbered as in the SMILES, hydrogens last, ±0.4 kJ/mol)**

C=CN1CCCO1

conformer	shape	ΔE (kJ/mol)
1	C1-C2-N3-C4 33°	0.0
2	C1-C2-N3-C4 132°	7.5

16
C=CN1CCCO1 conformer 1, 0.0 kJ/mol
C -0.2679 -2.2837 0.2634
C 0.2811 -1.2522 0.9093
N 1.0603 -0.2196 0.3558
C 0.7328 0.2076 -0.9998
C -0.4416 1.1890 -0.8338
C -0.3709 1.5249 0.6601
O 0.8743 0.9729 1.1171
H -0.7565 -3.0572 0.8338
H -0.2141 -2.4092 -0.8072
H 0.2295 -1.1768 1.9868
H 1.6068 0.7077 -1.4082
H 0.4971 -0.6524 -1.6184
H -0.3099 2.0679 -1.4594
H -1.3915 0.7239 -1.0849
H -1.1970 1.0686 1.2091
H -0.3326 2.5887 0.8763

16
C=CN1CCCO1 conformer 2, 7.5 kJ/mol
C -0.9424 -1.7395 1.7739
C -0.3512 -0.5478 1.6732
N 0.4674 -0.1051 0.6313
C 0.1539 1.2254 0.1079
C 0.7311 1.1523 -1.2905
C 0.2906 -0.2469 -1.6794
O 0.3923 -1.0239 -0.4869
H -1.4990 -1.9759 2.6664
H -0.8592 -2.4772 0.9932
H -0.4135 0.1861 2.4671
H 0.6245 1.9735 0.7414
H -0.9266 1.4028 0.0705
H 1.8165 1.2204 -1.2574
H 0.3366 1.9177 -1.9534
H 0.9241 -0.7168 -2.4280
H -0.7450 -0.2450 -2.0292

CS(=O)(=O)C1COOC1

conformer	shape	ΔE (kJ/mol)
1	C1-S2-C5-C6 -54°	0.0
2	C1-S2-C5-C6 178°	4.8

17
CS(=O)(=O)C1COOC1 conformer 1, 0.0 kJ/mol
C 1.0588 1.0899 -1.2239
S -0.2552 -0.0710 -1.4444
O 0.2651 -1.1891 -2.1756
O -1.4036 0.6399 -1.9253
C -0.6536 -0.6605 0.1912
C 0.5514 -1.2025 0.9569
O 0.9321 -0.1218 1.7916
O -0.3602 0.3024 2.3115
C -1.1471 0.4471 1.1319
H 1.9098 0.6046 -0.7565
H 0.7177 1.9348 -0.6347
H 1.3109 1.4095 -2.2327
H -1.4024 -1.4261 -0.0068
H 0.2718 -2.0675 1.5578
H 1.4037 -1.4438 0.3255
H -1.0176 1.4387 0.6986
H -2.1817 0.3154 1.4349

17
CS(=O)(=O)C1COOC1 conformer 2, 4.8 kJ/mol
C -0.3552 2.2206 -0.4630
S -0.7215 0.5605 -0.9397
O -0.4482 0.4244 -2.3400
O -2.0131 0.2193 -0.4223
C 0.5067 -0.3962 -0.0734
C 0.3014 -1.8979 -0.3440
O -0.1367 -2.4324 0.8952
O 0.6543 -1.6806 1.8551
C 0.3820 -0.3487 1.4520
H -1.0864 2.8430 -0.9738
H 0.6493 2.4738 -0.7900
H -0.4670 2.3205 0.6135
H 1.4745 -0.0560 -0.4353
H 1.2400 -2.3572 -0.6509
H -0.4830 -2.1083 -1.0680
H -0.6271 -0.0622 1.7525
H 1.1301 0.2775 1.9320